Tautomeric equilibria (computed, gas phase, 298.15 K, from a machine-learned potential, ±2 kJ/mol):

| tautomer A | tautomer B | ΔH (A to B) (kJ/mol) | ΔG (A to B) (kJ/mol) |
| --- | --- | --- | --- |
| Nc1ccc(N=C(O)O)cc1 | Nc1ccc(NC(=O)O)cc1 | -73.1 | -73.6 |
| C=C(O)OC1CCC(C(C)C)C1 | CC(=O)OC1CCC(C(C)C)C1 | -106.6 | -112.0 |
| Cc1ccc2[nH]c(CO)nc2c1 | Cc1ccc2nc(CO)[nH]c2c1 | -0.6 | -0.7 |
| OC=CN=CCCc1ccccc1 | O=CCN=CCCc1ccccc1 | 0.9 | -2.6 |
| CN=C(CC=C(C)O)OC | CN=C(CCC(C)=O)OC | -36.3 | -37.8 |
| C=C(O)CCC(=NC)OC | CN=C(CCC(C)=O)OC | -49.4 | -52.6 |
| OC1=CC(C(F)(F)F)CCN1F | O=C1CC(C(F)(F)F)CCN1F | -58.9 | -58.6 |
| CC(C)C1CCC=CC1=C(O)O | CC(C)C1CCC=CC1C(=O)O | -81.0 | -81.1 |
| CC(C)(C)C1CCC(O)=C(C2CC2)C1 | CC(C)(C)C1CCC(=O)C(C2CC2)C1 | -28.8 | -30.4 |
| CC(C)(C)C1CC=C(O)C(C2CC2)C1 | CC(C)(C)C1CCC(=O)C(C2CC2)C1 | -38.4 | -40.4 |